Conformers of C=C(C)CSC(=O)CC#CC (calculated, isolated molecules, atoms numbered as in the SMILES, hydrogens last, ±0.4 kJ/mol)

conformer: shape | energy above the lowest (kJ/mol)
- 1: C1-C2-C4-S5 -115°; C2-C4-S5-C6 -96°; C4-S5-C6-O7 -5°; S5-C6-C8-C9 -85° | 0.00
- 2: C1-C2-C4-S5 -114°; C2-C4-S5-C6 -100°; C4-S5-C6-O7 -1°; S5-C6-C8-C9 -115° | 1.20
- 3: C1-C2-C4-S5 -114°; C2-C4-S5-C6 -100°; C4-S5-C6-O7 0°; S5-C6-C8-C9 -127° | 1.54
- 4: C1-C2-C4-S5 113°; C2-C4-S5-C6 101°; C4-S5-C6-O7 -2°; S5-C6-C8-C9 -90° | 1.82
- 5: C1-C2-C4-S5 -113°; C2-C4-S5-C6 -99°; C4-S5-C6-O7 -1°; S5-C6-C8-C9 125° | 2.13